**Reaction enthalpies from bond strengths, computed (gas phase, 298.15 K, bond dissociation enthalpies in kJ/mol, ±2 kJ/mol)**

CC(N)CS(C)(=O)=O + CCl → CCS(C)(=O)=O + CC(N)Cl
Broken: C-C in CC(N)CS(C)(=O)=O 363.8, C-Cl in CCl 349.7
Formed: C-C in CCS(C)(=O)=O 390.5, C-Cl in CC(N)Cl 348.3
ΔH = 713.5 - 738.8 = -25.3 kJ/mol

C=CC(N)C(=O)OCC(C)(C)C + Cl → C=CC(N)C(=O)OCC(C)(C)CCl + [H][H]
Broken: C-H in C=CC(N)C(=O)OCC(C)(C)C 430.0, Cl-H in Cl 431.1
Formed: C-Cl in C=CC(N)C(=O)OCC(C)(C)CCl 361.4, H-H in [H][H] 435.4
ΔH = 861.1 - 796.8 = 64.3 kJ/mol

C=CCOC(=O)COC(C)=O + OO → C=CCOC(=O)CO + CC(=O)OO
Broken: C-O in C=CCOC(=O)COC(C)=O 347.6, O-O in OO 209.5
Formed: C-O in C=CCOC(=O)CO 380.7, O-O in CC(=O)OO 191.6
ΔH = 557.1 - 572.3 = -15.2 kJ/mol